Effects of one substituent, calculated (isolated molecules, 298.15 K, machine-learned potential, ±2 kJ/mol)

**Bond dissociation enthalpy**

substituent: molecule, product, bond dissociation enthalpy (kJ/mol)
- methyl: Cc1cc(Cc2ccccc2)no1, Cc1[c]c(Cc2ccccc2)no1 + [H], 507.6
- ethyl: CCc1cc(Cc2ccccc2)no1, CCc1[c]c(Cc2ccccc2)no1 + [H], 507.1
- carboxy: O=C(O)c1cc(Cc2ccccc2)no1, O=C(O)c1[c]c(Cc2ccccc2)no1 + [H], 512.5
- acetyl: CC(=O)c1cc(Cc2ccccc2)no1, CC(=O)c1[c]c(Cc2ccccc2)no1 + [H], 512.3
- methoxy: COc1cc(Cc2ccccc2)no1, COc1[c]c(Cc2ccccc2)no1 + [H], 509.8

- methyl: CC(CN)CCC#N, CC([CH]CC#N)CN + [H], 414.1
- 4-chlorophenyl: N#CCCC(CN)c1ccc(Cl)cc1, N#CC[CH]C(CN)c1ccc(Cl)cc1 + [H], 420.6
- cyclopropyl: N#CCCC(CN)C1CC1, N#CC[CH]C(CN)C1CC1 + [H], 417.6
- silyl: N#CCCC([SiH3])CN, N#CC[CH]C([SiH3])CN + [H], 410.9
- carboxymethyl: N#CCCC(CN)CC(=O)O, N#CC[CH]C(CN)CC(=O)O + [H], 419.1

**Proton affinity**

substituent: molecule, product, proton affinity (kJ/mol)
- hydroxymethyl: NC(=O)c1nc(CO)cs1, NC(=O)c1[nH+]c(CO)cs1, 908.1
- cyano: N#Cc1csc(C(N)=O)n1, N#Cc1csc(C(N)=O)[nH+]1, 832.1
- H: NC(=O)c1nccs1, NC(=O)c1[nH+]ccs1, 888.5
- vinyl: C=Cc1csc(C(N)=O)n1, C=Cc1csc(C(N)=O)[nH+]1, 898.4
- mercapto: NC(=O)c1nc(S)cs1, NC(=O)c1[nH+]c(S)cs1, 882.1